Electron affinities of radicals, computed (gas phase, 298.15 K, machine-learned potential, ±0.5 kcal/mol)

| radical | anion | electron affinity (kcal/mol) |
| --- | --- | --- |
| COc1ccc(C=C[S])cc1 | COc1ccc(C=C[S-])cc1 | 52.0 |